## Electron affinities of radicals (calculated, isolated molecules, 298.15 K, machine-learned potential, ±2 kJ/mol)

{"radical": "CC(C)(C)C1CCCC[C]1C(=O)O", "anion": "CC(C)(C)C1CCCC[C-]1C(=O)O", "electron_affinity_kj_per_mol": 166}
{"radical": "CC(C)(C)C1CCCCC1C([O])=O", "anion": "CC(C)(C)C1CCCCC1C(=O)[O-]", "electron_affinity_kj_per_mol": 338}
{"radical": "[NH]Cc1cccnc1CN", "anion": "[NH-]Cc1cccnc1CN", "electron_affinity_kj_per_mol": 145}
{"radical": "[NH]Cc1ncccc1CN", "anion": "[NH-]Cc1ncccc1CN", "electron_affinity_kj_per_mol": 138}